Computed reaction thermochemistry (isolated molecules, 298.15 K, ±3 kJ/mol):

reaction	ΔH (kJ/mol)
CC(C=O)CCO + chlorine (ClCl) → CC(C=O)C(Cl)CO + hydrogen chloride (Cl)	-126
CC(C=O)CCO + hydrogen peroxide (OO) → CC(CCO)C(=O)O + water (O)	-371
CC(C=O)CCO + chlorine (ClCl) → CC(C=O)CC(O)Cl + hydrogen chloride (Cl)	-146
CC(C=O)CCO + water (O) → CC(CCO)C(O)O	-25
C=Cc1ccc2nc(C=O)[nH]c2c1 + hydrogen ([H][H]) → C=Cc1ccc2nc(CO)[nH]c2c1	-65
C=Cc1ccc2nc(C=O)[nH]c2c1 + hydrogen bromide (Br) → CC(Br)c1ccc2nc(C=O)[nH]c2c1	-67
C=Cc1ccc2nc(C=O)[nH]c2c1 + hydrogen chloride (Cl) → O=Cc1nc2ccc(CCCl)cc2[nH]1	-52
C=Cc1ccc2nc(C=O)[nH]c2c1 + bromine (BrBr) → O=Cc1nc2ccc(C(Br)CBr)cc2[nH]1	-110
C1OCC2SCCC2O1 + hydrogen peroxide (OO) → O=S1CCC2OCOCC21 + water (O)	-214
C1OCC2SCCC2O1 + chlorine (ClCl) → ClC1CSC2COCOC12 + hydrogen chloride (Cl)	-124
C1OCC2SCCC2O1 + chlorine (ClCl) → ClC1OCOC2CCSC12 + hydrogen chloride (Cl)	-123
O=[N+]([O-])c1ccc2ccc(CO)cc2n1 + nitric acid (O[N+](=O)[O-]) → O=[N+]([O-])c1cc2ccc(CO)cc2nc1[N+](=O)[O-] + water (O)	-82
O=[N+]([O-])c1ccc2ccc(CO)cc2n1 + chlorine (ClCl) → O=[N+]([O-])c1ccc2ccc(C(O)Cl)cc2n1 + hydrogen chloride (Cl)	-136
O=[N+]([O-])c1ccc2ccc(CO)cc2n1 + methane (C) → methanol (CO) + Cc1ccc2ccc([N+](=O)[O-])nc2c1	18
O=[N+]([O-])c1ccc2ccc(CO)cc2n1 → O=Cc1ccc2ccc([N+](=O)[O-])nc2c1 + hydrogen ([H][H])	63